Conformers of C[Si](C)(C)[C@@H]([C@@H]1CCCCC[C@@H]1Cl)n1ccnc1 (calculated, gas phase, atoms numbered as in the SMILES, hydrogens last, ±0.004 eV):

| conformer | shape | energy above the lowest (eV) |
| --- | --- | --- |
| 1 | C1-Si2-C5-C6 -44°; Si2-C5-C6-C7 -53°; Si2-C5-N14-C15 -69° | 0.000 |
| 2 | C1-Si2-C5-C6 -37°; Si2-C5-C6-C7 -60°; Si2-C5-N14-C15 113° | 0.037 |
| 3 | C1-Si2-C5-C6 79°; Si2-C5-C6-C7 -54°; Si2-C5-N14-C15 -68° | 0.106 |
| 4 | C1-Si2-C5-C6 -44°; Si2-C5-C6-C7 -52°; Si2-C5-N14-C15 112° | 0.123 |
| 5 | C1-Si2-C5-C6 66°; Si2-C5-C6-C7 -148°; Si2-C5-N14-C15 138° | 0.175 |